Geometry (computed, gas phase, Å, at the energy minimum)

12
C4H5FO2
H 0.364 -3.090 0.123
C 0.384 -1.230 0.022
F -1.072 1.903 1.248
C -0.507 -0.060 -0.072
C -0.077 1.164 0.686
C 0.039 1.175 -0.780
O -0.298 -2.390 0.051
H 0.804 1.102 1.306
H -1.567 -0.244 -0.132
H 1.027 1.088 -1.204
H -0.686 1.758 -1.324
O 1.587 -1.174 0.077

Structure: O=C(O)[C@@H]1C[C@H]1F

18
C6H8O4
C -0.488 1.284 -1.064
H 0.025 -1.402 1.956
H -1.098 -0.315 1.164
C 0.823 1.083 -0.418
H 1.672 1.226 -1.065
O -1.562 1.260 -0.512
O -0.361 1.509 -2.384
H -1.545 -3.407 -0.355
H -1.257 1.616 -2.726
C -0.181 -0.884 1.018
H 0.063 1.824 1.512
H 1.928 -0.476 0.618
C 0.964 0.013 0.648
C 0.961 1.449 1.042
O 0.040 -1.978 -1.124
C -0.469 -1.918 -0.036
H 1.885 1.914 1.346
O -1.402 -2.798 0.380

Structure: O=C(O)C[C@@H]1C[C@@H]1C(=O)O

18
C6H8O4
C -1.050 2.339 -0.043
C -0.139 0.051 0.199
O 0.739 -3.402 -0.570
O -1.790 2.328 1.086
C 0.624 -1.064 -0.478
O -0.515 3.332 -0.460
C 1.344 0.123 0.128
C 0.723 -2.339 0.259
H -1.765 3.226 1.437
H 1.900 -0.074 1.031
H -0.515 1.087 -1.645
H -1.976 0.572 -0.780
O 0.783 -2.447 1.458
H 0.572 -1.138 -1.552
H -0.555 -0.207 1.162
C -0.968 0.971 -0.663
H 1.785 0.824 -0.566
H 0.805 -4.181 -0.004

Structure: O=C(O)C[C@@H]1C[C@H]1C(=O)O

18
C6H7F3O2
H 0.668 1.428 1.636
C -0.060 -0.246 -1.337
O -0.584 2.030 -1.949
F 0.407 -1.299 3.430
H -0.133 1.368 -4.077
H -1.231 0.565 0.331
C -0.266 0.139 0.098
O 0.018 0.577 -3.545
C -0.406 -0.985 2.413
H 0.940 -0.652 -1.497
H -0.759 -1.026 -1.647
C 0.354 -0.717 1.163
H 1.847 0.736 0.426
C -0.243 0.923 -2.268
F -1.135 0.069 2.801
F -1.252 -2.014 2.263
C 0.881 0.666 0.903
H 0.954 -1.561 0.855

Structure: O=C(O)C[C@@H]1C[C@H]1C(F)(F)F

25
C9H14O2
C -1.951 1.625 0.541
H -0.159 -1.878 1.892
C 1.014 0.811 -1.179
C 0.888 -0.369 -0.184
H 1.094 -0.016 0.829
C -0.343 -1.218 -0.213
H 0.467 0.593 -2.096
H 1.957 -1.622 -1.611
H -2.418 0.341 2.136
H 3.113 1.032 -0.603
H -0.710 0.589 1.906
H 2.901 -1.424 -0.121
O -1.750 2.765 1.240
H -1.148 -3.009 0.863
C -1.588 -0.846 0.546
O -2.344 1.627 -0.595
H -1.998 3.488 0.651
H 0.738 1.806 -0.835
C 2.191 -0.943 -0.791
C -1.641 0.408 1.370
H -2.517 -1.086 0.049
H -0.524 -1.690 -1.172
C 2.514 0.472 -1.319
H 2.967 0.557 -2.304
C -0.755 -2.014 0.999

Structure: O=C(O)C[C@@H]1C[C@@H]1C1CCC1

22
C7H12O3
C 1.917 -0.655 -0.076
H -1.213 -1.666 -3.235
C -1.117 -0.863 -1.554
C -1.207 0.480 -0.881
H 2.195 0.728 1.546
C 1.470 0.550 0.751
O -1.299 -0.770 -2.884
H -2.123 0.962 -1.227
H -0.386 1.092 -1.259
H -1.405 1.701 2.378
C 0.114 0.382 1.395
H -1.929 -0.305 1.011
H 0.732 -2.110 0.362
H 2.994 -0.609 -0.234
H 0.120 -0.279 2.250
H 1.450 -0.631 -1.064
H -0.533 2.453 0.968
O 1.649 -1.890 0.558
C -0.835 1.547 1.475
C -1.173 0.360 0.615
O -0.907 -1.916 -1.005
H 1.488 1.438 0.112

Structure: O=C(O)C[C@@H]1C[C@@H]1CCO